**Conformers, computed (gas phase, atoms numbered as in the SMILES, hydrogens last, ±0.1 kcal/mol)**

C[C@H]1C[C@@H]1c1ccccc1:

conformer,shape,ΔE (kcal/mol)
1,C3-C4-C5-C6 -33°,0.00
2,C3-C4-C5-C6 -127°,1.11

CC[C@H]1C[C@H]1C(C)(C)C:

conformer,shape,ΔE (kcal/mol)
1,C1-C2-C3-C4 81°; C4-C5-C6-C7 13°,0.00
2,C1-C2-C3-C4 -156°; C4-C5-C6-C7 47°,0.02
3,C1-C2-C3-C4 -175°; C4-C5-C6-C7 -105°,0.75

CC[C@H]1C[C@@H]1C(C)(C)C:

conformer,shape,ΔE (kcal/mol)
1,C1-C2-C3-C4 -154°; C4-C5-C6-C7 84°,0.00
2,C1-C2-C3-C4 84°; C4-C5-C6-C7 -157°,0.28
3,C1-C2-C3-C4 -46°; C4-C5-C6-C7 -161°,1.79